Tautomers, computed (isolated molecules, 298.15 K, machine-learned potential, ±1.4 kJ/mol)

| tautomer A | tautomer B | ΔH (A to B) (kJ/mol) | ΔG (A to B) (kJ/mol) | B at equilibrium (%) |
| --- | --- | --- | --- | --- |
| O=C1CC1CCl | OC1=CC1CCl | 82.6 | 81.6 | <1 |
| O=C1CC1CCl | OC1=C(CCl)C1 | 91.3 | 88.7 | <1 |
| CC(=O)NCC1CO1 | C=C(O)NCC1CO1 | 101.5 | 109.4 | <1 |
| CC(=O)NCC1CO1 | CC(O)=NCC1CO1 | 49.7 | 55.6 | <1 |